Relaxed molecules, computed positions (Å). Atoms in the order of the SMILES, hydrogens last

COC(=O)C[C@@H](Cl)C(=O)O

Angles: C1–O2–C3 114°, O2–C3–O4 124°, O2–C3–C5 112°, O4–C3–C5 124°, C3–C5–C6 114°, C5–C6–Cl7 110°, C5–C6–C8 112°, Cl7–C6–C8 107°, C6–C8–O9 124°, C6–C8–O10 112°, O9–C8–O10 124°

atom x y z
C1 -1.585 0.935 -1.809
O2 -0.772 0.118 -0.956
C3 0.547 0.199 -1.201
O4 1.024 0.857 -2.085
C5 1.350 -0.661 -0.254
C6 0.589 -1.086 0.982
Cl7 1.647 -2.090 2.020
C8 0.155 0.107 1.810
O9 0.634 1.204 1.719
O10 -0.829 -0.216 2.660
H11 -2.607 0.752 -1.498
H12 -1.439 0.655 -2.848
H13 -1.322 1.981 -1.679
H14 2.236 -0.095 0.023
H15 1.677 -1.544 -0.801
H16 -0.278 -1.695 0.749
H17 -1.025 0.579 3.171

CC#CC[C@@H](C#N)N=O

Angles: C1–C2–C3 180°, C2–C3–C4 177°, C3–C4–C5 111°, C4–C5–C6 111°, C4–C5–N8 107°, C6–C5–N8 107°, C5–C6–N7 180°, C5–N8–O9 112°

atom x y z
C1 -2.012 1.121 -2.137
C2 -0.872 0.559 -1.420
C3 0.076 0.097 -0.835
C4 1.186 -0.459 -0.068
C5 0.765 -0.739 1.382
C6 1.853 -1.359 2.133
N7 2.720 -1.848 2.720
N8 0.474 0.605 2.027
O9 -0.684 0.733 2.307
H10 -2.034 0.761 -3.163
H11 -2.943 0.834 -1.653
H12 -1.956 2.207 -2.154
H13 1.531 -1.393 -0.510
H14 2.031 0.229 -0.057
H15 -0.136 -1.350 1.428